Isomers of C20H33NS (computed, isolated molecules, 298.15 K, machine-learned potential, ±1.3 kJ/mol):

isomer	enthalpy above the lowest of these (kJ/mol)
C=C[C@H]1CN[C@H]2[C@@H](CS[C@@]34CCCC[C@H]3CCCC4)C[C@@H]2C1	66
C=C[C@H]1CN[C@H]2[C@@H](CS[C@@]34CCCC[C@@H]3CCCC4)C[C@H]2C1	17
C=C[C@H]1CN[C@H]2[C@@H](C1)C[C@H]2CS[C@@]12CCCC[C@H]1CCCC2	1
C=C[C@H]1CN[C@H]2[C@H](CS[C@@]34CCCC[C@H]3CCCC4)C[C@H]2C1	0